# Computed conformers (gas phase, atoms numbered as in the SMILES, hydrogens last, ±0.004 eV)

## CSc1n[nH]c(CNc2cccc(C(=O)c3ccnnn3)c2)n1

conformer	shape	energy above the lowest (eV)
1	C1-S2-C3-N4 -1°; N5-C6-C7-N8 20°; C6-C7-N8-C9 82°; C7-N8-C9-C10 -19°; C12-C13-C14-O15 14°	0.000
2	C1-S2-C3-N4 1°; N5-C6-C7-N8 -21°; C6-C7-N8-C9 -81°; C7-N8-C9-C10 18°; C12-C13-C14-O15 -15°	0.000
3	C1-S2-C3-N4 178°; N5-C6-C7-N8 -20°; C6-C7-N8-C9 -83°; C7-N8-C9-C10 20°; C12-C13-C14-O15 -12°	0.034
4	C1-S2-C3-N4 -1°; N5-C6-C7-N8 -12°; C6-C7-N8-C9 -62°; C7-N8-C9-C10 -17°; C12-C13-C14-O15 -19°	0.050

## CC(=O)OCc1cccc(C(=O)OCCN)c1

conformer	shape	energy above the lowest (eV)
1	C1-C2-O4-C5 -177°; C2-O4-C5-C6 84°; O4-C5-C6-C7 84°; C9-C10-C11-O12 -1°; C10-C11-O13-C14 177°	0.000
2	C1-C2-O4-C5 -177°; C2-O4-C5-C6 84°; O4-C5-C6-C7 80°; C9-C10-C11-O12 -6°; C10-C11-O13-C14 -180°	0.015
3	C1-C2-O4-C5 176°; C2-O4-C5-C6 -81°; O4-C5-C6-C7 -70°; C9-C10-C11-O12 -173°; C10-C11-O13-C14 179°	0.034
4	C1-C2-O4-C5 -179°; C2-O4-C5-C6 -179°; O4-C5-C6-C7 -144°; C9-C10-C11-O12 1°; C10-C11-O13-C14 179°	0.042
5	C1-C2-O4-C5 -180°; C2-O4-C5-C6 -177°; O4-C5-C6-C7 -106°; C9-C10-C11-O12 179°; C10-C11-O13-C14 -179°	0.051

## CC[C@H]1C[C@@H](C(C)(C)C)CO1

conformer	shape	energy above the lowest (eV)
1	C1-C2-C3-C4 -179°; C4-C5-C6-C7 53°	0.000
2	C1-C2-C3-C4 66°; C4-C5-C6-C7 174°	0.008
3	C1-C2-C3-C4 -59°; C4-C5-C6-C7 -66°	0.031